**Reaction enthalpies from bond strengths, calculated (gas phase, 298.15 K, bond dissociation enthalpies in kJ/mol, ±2 kJ/mol)**

C=CCC1C=CC=C1 + ammonia, N -> C=CCN + cyclopentadiene, C1=CCC=C1: ΔH 41.2 kJ/mol
  broken: C-C in C=CCC1C=CC=C1 235.9, N-H in ammonia, N 448.6
  formed: C-N in C=CCN 297.2, C-H in cyclopentadiene, C1=CCC=C1 346.1